Tautomeric equilibria (calculated, gas phase, 298.15 K, ±3 kJ/mol)

tautomer A	tautomer B	ΔH (A to B) (kJ/mol)	ΔG (A to B) (kJ/mol)	B at equilibrium (%)
Oc1cc(-c2ccc(C(F)(F)F)cc2)c(O)o1	O=C1CC(c2ccc(C(F)(F)F)cc2)C(=O)O1	-127	-124	>99
O=C1CC(c2ccc(C(F)(F)F)cc2)=C(O)O1	O=C1CC(c2ccc(C(F)(F)F)cc2)C(=O)O1	-59	-59	>99
O=C1OC(O)=CC1c1ccc(C(F)(F)F)cc1	O=C1CC(c2ccc(C(F)(F)F)cc2)C(=O)O1	-82	-82	>99